Calculated geometry (isolated molecules, Å, at the energy minimum):

20
C6H10O2S2
H 1.120 0.573 2.230
S 0.838 -2.198 -2.018
H 0.673 -1.334 0.601
O 1.594 -2.872 -0.940
H -2.965 1.968 1.568
C 2.037 -1.301 -3.016
H 2.616 -2.047 -3.555
H 1.514 -0.653 -3.717
H -1.785 2.063 2.897
C 0.472 1.247 1.643
H -0.954 1.268 0.048
O 0.511 2.445 1.782
C 0.084 -0.757 -1.304
C 0.133 -0.595 0.015
C -0.505 0.548 0.731
H 2.675 -0.728 -2.347
S -1.790 -0.118 1.844
H -0.450 -0.101 -1.980
H -3.299 1.161 3.112
C -2.520 1.433 2.403

Structure: CS[C@@H](C=O)/C=C/[S@@](C)=O

20
C6H10O2S2
O 0.951 -1.314 1.067
C -0.853 -0.554 -2.555
O -0.416 0.239 -3.352
H -1.286 -1.515 -2.876
H 0.905 2.247 0.519
H 3.603 -0.303 1.603
H -0.350 -1.169 -0.590
C 0.595 1.230 0.304
H -1.763 -1.539 1.407
C -0.277 0.982 -0.676
C -0.864 -0.332 -1.061
S -2.615 -0.423 -0.551
C -2.375 -0.662 1.218
H -0.633 1.828 -1.253
H 3.103 0.064 -0.076
H -1.913 0.217 1.663
H 3.265 1.384 1.132
H -3.365 -0.799 1.646
S 1.288 0.076 1.460
C 2.999 0.341 0.970

Structure: CS[C@@H](C=O)/C=C\[S@](C)=O

28
C12H11F3OS
H 0.530 -0.509 -3.592
H -0.321 2.976 -1.843
F -2.155 -2.145 4.842
C -0.782 -1.291 3.130
C -1.473 -2.039 2.188
F -1.016 -0.369 5.279
S -0.377 1.631 -3.847
H 1.090 1.056 -1.006
H 2.367 0.733 -4.568
C -1.001 -1.519 4.595
O 2.876 1.526 -2.786
H -0.560 -1.438 -1.672
C 2.128 0.910 -3.507
H -0.566 3.909 -3.329
H 1.061 3.337 -2.912
C -1.223 -1.836 0.836
C -0.292 -0.888 0.407
H -1.765 -2.415 0.101
C 0.161 -0.349 2.723
C -0.082 -0.702 -1.032
H 0.701 0.226 3.462
F -0.026 -2.270 5.129
C 0.404 -0.152 1.375
C -0.000 3.100 -2.874
H -2.202 -2.769 2.504
H 1.148 0.572 1.074
C 0.767 0.421 -3.075
C 0.609 0.292 -1.602

Structure: CS[C@@H](C=O)/C=C/c1ccc(C(F)(F)F)cc1

22
C9H10O2S
H 0.264 2.345 0.337
C -1.332 -0.960 -0.547
H 3.132 -0.308 -0.233
H 1.287 3.694 0.876
H -4.384 -1.858 -1.360
H 1.048 -0.186 -1.488
O 1.555 -0.150 2.565
H 3.504 -0.115 2.070
S 2.625 1.936 0.097
C 1.011 -0.250 -0.407
H -0.209 -0.673 1.259
C -2.544 -1.256 -2.345
C 2.448 -0.087 1.752
C -3.356 -1.547 -1.300
H -2.685 -1.256 -3.410
C -0.136 -0.618 0.183
C 2.276 0.141 0.274
H 1.077 2.273 1.920
C -2.567 -1.354 -0.125
H -2.866 -1.488 0.899
O -1.308 -0.897 -1.910
C 1.159 2.614 0.891

Structure: CS[C@@H](C=O)/C=C/c1ccco1

22
C9H10O2S
H 3.356 -0.352 -1.916
H 3.534 2.348 -2.364
C 1.099 -0.981 -0.152
H -3.264 -1.579 0.663
C 2.722 0.424 -1.523
H 1.469 3.403 -0.921
C 1.655 0.234 -0.694
H -0.240 -2.138 0.952
H -1.986 0.399 3.024
H 1.630 -1.870 -0.464
C -1.575 -0.447 2.450
C -2.957 -1.089 -0.259
S -2.159 0.493 0.071
H -2.297 -1.740 -0.827
O -1.796 -1.591 2.773
C -0.824 -0.050 1.205
C 1.803 2.390 -1.053
C 2.816 1.828 -1.756
C 0.037 -1.135 0.655
H -3.837 -0.860 -0.856
O 1.086 1.441 -0.398
H -0.274 0.870 1.389

Structure: CS[C@@H](C=O)/C=C\c1ccco1